Proton affinities (calculated, isolated molecules, 298.15 K, ±0.019 eV)

BrC1NC1C1CO1

ion formed         atom  proton affinity (eV)
BrC1[NH2+]C1C1CO1  N     9.210
BrC1NC1C1C[OH+]1   O     8.469

O=CCCC(=O)[SiH3]

ion formed            atom  proton affinity (eV)
O=CCCC(=[OH+])[SiH3]  O     8.879

COC1CCC(N)CC1

ion formed          atom  proton affinity (eV)
COC1CCC([NH3+])CC1  N     9.959